## Calculated proton affinities (gas phase, 298.15 K, ±2 kJ/mol)

### O=C(O)CNC(=O)c1cccc(O)c1

ion formed: atom | proton affinity (kJ/mol)
- O=C(O)CNC(=[OH+])c1cccc(O)c1: O | 906
- O=C(O)CNC(=O)c1cccc([OH2+])c1: O | 744

### O=C(O)c1cccc(C(=O)NCBr)c1

- O=C(O)c1cccc(C(=[OH+])NCBr)c1: O | 868
- O=C(NCBr)c1cccc(C(O)=[OH+])c1: O | 815